Bond dissociation enthalpies of CC(=O)CN=CCCO (calculated, gas phase, 298.15 K, ±0.02 eV)

| bond | radicals formed | bond dissociation enthalpy (eV) |
| --- | --- | --- |
| O-H | CC(=O)CN=CCC[O] + [H] (hydrogen atom) | 4.678 |
| C-O | [CH2]CC=NCC(C)=O + [OH] (hydroxyl radical) | 4.227 |
| C-H | CC(=O)CN=[C]CCO + [H] (hydrogen atom) | 4.226 |
| C-H | [CH2]C(=O)CN=CCCO + [H] (hydrogen atom) | 4.160 |
| C-H | CC(=O)CN=CC[CH]O + [H] (hydrogen atom) | 4.098 |
| C-C | [CH]=NCC(C)=O + [CH2]CO | 4.078 |
| C-H | CC(=O)CN=C[CH]CO + [H] (hydrogen atom) | 3.859 |
| C-C | [CH3] (methyl radical) + O=[C]CN=CCCO | 3.709 |
| C-H | CC(=O)[CH]N=CCCO + [H] (hydrogen atom) | 3.556 |
| C-C | [CH2]C=NCC(C)=O + [CH2]O | 3.387 |
| C-C | C[C]=O (acetyl radical) + [CH2]N=CCCO | 3.095 |
| C-N | [CH2]C(C)=O + [N]=CCCO | 3.034 |